# Computed enthalpies of isomers (isolated molecules, 298.15 K)

## C8H16O3SSi (±0.2 kcal/mol)

| isomer | ΔH relative to the lowest isomer listed (kcal/mol) |
| --- | --- |
| C[Si](C)(C)[C@@H](C=O)/C=C\S(C)(=O)=O | 0.4 |
| C[Si](C)(C)[C@@H](C=O)/C=C/S(C)(=O)=O | 0.0 |

## C6H8N2O3 (±0.2 kcal/mol)

| isomer | ΔH relative to the lowest isomer listed (kcal/mol) |
| --- | --- |
| C=C/C=C(/C(=O)CN)[N+](=O)[O-] | 0.1 |
| C=C/C=C(\C(=O)CN)[N+](=O)[O-] | 0.0 |

## C6H8FN3O2 (±0.5 kcal/mol)

| isomer | ΔH relative to the lowest isomer listed (kcal/mol) |
| --- | --- |
| N#C[C@@]1(C=O)NC[C@@H](F)[C@H]1NO | 61.8 |
| N#CO[C@@H](F)[C@@H]1C[N@@]1CC(N)=O | 41.5 |
| NNc1c(O)ncc(CO)c1F | 29.1 |
| N[C@@](F)(CO)c1cncc(O)n1 | 0.0 |

## C7H14O2 (±0.19 kcal/mol)

| isomer | ΔH relative to the lowest isomer listed (kcal/mol) |
| --- | --- |
| CC[C@@H](O)[C@H](O)C1CC1 | 0.8 |
| CC[C@@H](O)[C@@H](O)C1CC1 | 0.0 |